# Vibrations of COC/C=C\[C@@H]1C[C@H]1OC(F)(F)F, C8H11F3O2, calculated (gas phase, harmonic)

Frequencies (harmonic, cm-1): 18, 32, 43, 71, 119, 122, 174, 192, 233, 306, 310, 332, 395, 426, 443, 483, 543, 588, 612, 640, 691, 752, 826, 848, 909, 939, 948, 988, 999, 1006, 1055, 1066, 1091, 1115, 1141, 1181, 1184, 1188, 1202, 1223, 1236, 1268, 1286, 1304, 1319, 1331, 1384, 1419, 1462, 1479, 1498, 1500, 1504, 1517, 1712, 3002, 3020, 3064, 3092, 3133, 3145, 3154, 3168, 3186, 3211, 3253
Zero-point energy: 5.088 eV
Entropy at 298.15 K (vibrations below 60 cm^-1 counted as 60): 482.0 J/(mol K)
Rotational constants (GHz): 1.131, 0.486, 0.379